# Geometry and vibrations, computed (gas phase, Å, at the energy minimum)

## CP(C)Oc1cccc2c1[C@@H](C(F)(F)F)[C@@H]([N+](=O)[O-])CC2, C13H15F3NO3P

Vibrational wavenumbers, cm⁻¹: 28, 38, 40, 52, 63, 77, 92, 125, 142, 162, 183, 191, 211, 217, 233, 243, 278, 290, 308, 310, 314, 357, 435, 461, 487, 513, 518, 532, 553, 565, 592, 606, 667, 692, 712, 723, 729, 751, 777, 787, 793, 831, 839, 866, 870, 891, 897, 907, 933, 970, 974, 986, 1018, 1057, 1068, 1102, 1153, 1169, 1176, 1193, 1207, 1223, 1249, 1270, 1283, 1291, 1302, 1315, 1328, 1329, 1349, 1354, 1374, 1388, 1409, 1416, 1454, 1465, 1466, 1482, 1483, 1503, 1510, 1522, 1614, 1635, 1648, 3028, 3032, 3034, 3074, 3084, 3097, 3117, 3119, 3124, 3128, 3144, 3148, 3178, 3193, 3207
Zero-point energy: 170.6 kcal/mol
Entropy at 298.15 K (vibrations below 60 cm^-1 counted as 60): 614.8 J/(mol K)
Rotational constants (GHz): 0.418, 0.232, 0.183

36
CP(C)Oc1cccc2c1[C@@H](C(F)(F)F)[C@@H]([N+](=O)[O-])CC2 C13H15F3NO3P
H 1.57 -0.06 0.03
C 1.01 -1.47 3.63
H -0.84 1.76 -3.30
H -1.13 1.58 4.07
H 0.98 -1.80 4.67
H -3.25 1.37 -2.11
O 3.21 -0.40 -3.39
O 3.65 0.25 -1.37
C 0.57 0.13 -3.27
O -0.06 -0.01 1.77
F 2.04 -2.30 -1.35
H 1.01 0.61 -4.15
H 0.62 1.31 4.11
H 1.85 -0.80 3.49
P -0.56 -0.63 3.24
F 0.68 -2.36 0.31
H -0.43 0.56 5.33
N 2.89 0.04 -2.30
H -4.09 1.42 0.21
C -3.08 1.10 0.00
C -2.61 1.06 -1.30
C 1.44 0.39 -2.06
H 1.48 1.46 -1.84
H -1.55 0.20 -3.66
C 0.91 -0.29 -0.80
H 1.12 -2.34 2.99
C -1.31 0.63 -1.58
F -0.08 -2.28 -1.69
H -2.60 0.78 2.08
C -0.35 0.85 4.28
C 0.89 -1.82 -0.89
C -0.95 0.31 0.79
H 0.53 -0.93 -3.48
C -0.83 0.70 -3.01
C -0.48 0.23 -0.53
C -2.24 0.74 1.06

## CP(C)Oc1cccc2c1[C@@H](C(F)(F)F)[C@H]([N+](=O)[O-])CC2, C13H15F3NO3P

Vibrational wavenumbers, cm⁻¹: 20, 25, 33, 38, 60, 65, 86, 109, 159, 173, 182, 189, 208, 226, 240, 261, 276, 288, 303, 314, 350, 358, 374, 449, 461, 516, 533, 541, 550, 585, 624, 639, 679, 694, 703, 721, 725, 753, 772, 786, 805, 831, 858, 870, 876, 890, 904, 908, 928, 956, 974, 986, 1012, 1066, 1081, 1097, 1139, 1150, 1186, 1198, 1213, 1228, 1232, 1274, 1283, 1296, 1299, 1315, 1324, 1329, 1341, 1364, 1373, 1380, 1409, 1410, 1454, 1465, 1466, 1482, 1491, 1501, 1508, 1511, 1615, 1637, 1650, 3028, 3033, 3041, 3053, 3104, 3111, 3114, 3119, 3123, 3127, 3131, 3141, 3182, 3194, 3207
Zero-point energy: 170.6 kcal/mol
Entropy at 298.15 K (vibrations below 60 cm^-1 counted as 60): 616.0 J/(mol K)
Rotational constants (GHz): 0.378, 0.233, 0.198

36
CP(C)Oc1cccc2c1[C@@H](C(F)(F)F)[C@H]([N+](=O)[O-])CC2 C13H15F3NO3P
F 0.61 -1.66 -1.84
O 0.89 -1.39 2.90
C 2.58 0.95 1.61
C 2.27 -0.49 1.22
C -2.75 -2.65 -1.32
P -2.96 -0.84 -1.31
H -2.52 1.85 -1.32
H 3.54 0.97 2.13
C 1.09 -0.65 0.26
H -3.87 -1.26 0.91
H 1.81 1.31 2.30
N 2.03 -1.25 2.51
O 3.03 -1.63 3.10
C 0.60 3.01 -0.66
H -3.67 -3.10 -1.67
C -0.89 0.66 -0.57
C 1.19 1.83 -0.21
C 1.57 -1.44 -0.95
F 2.57 -0.82 -1.59
F 2.04 -2.64 -0.57
C -0.72 3.01 -1.07
H -4.34 0.34 0.30
O -1.58 -0.51 -0.43
H -2.51 -3.02 -0.32
H 2.90 2.82 0.60
C -1.48 1.84 -1.01
C 0.45 0.65 -0.18
H -1.18 3.92 -1.42
H 3.30 1.41 -0.37
H 0.33 -1.27 0.73
H 1.17 3.93 -0.66
C -4.19 -0.71 0.03
H -1.95 -2.92 -2.00
C 2.59 1.81 0.36
H -5.14 -1.10 -0.32
H 3.17 -0.95 0.82

## C[C@@H](CO)CS, C4H10OS

Vibrational wavenumbers, cm⁻¹: 88, 152, 202, 214, 247, 313, 325, 408, 490, 518, 720, 797, 856, 925, 951, 964, 1077, 1107, 1135, 1174, 1202, 1284, 1288, 1327, 1379, 1399, 1413, 1451, 1474, 1506, 1507, 1514, 2700, 2979, 3031, 3036, 3050, 3087, 3102, 3108, 3120, 3765
Zero-point energy: 86.3 kcal/mol
Entropy at 298.15 K (vibrations below 60 cm^-1 counted as 60): 361.3 J/(mol K)
Rotational constants (GHz): 3.453, 2.085, 1.390

16
C[C@@H](CO)CS C4H10OS
O -1.66 -1.27 0.99
H 0.81 1.35 -1.88
H 0.07 -1.88 0.01
C 0.94 0.58 0.69
H -1.19 -1.01 1.79
C -0.76 -1.16 -0.09
C 0.38 0.37 -1.71
C -0.18 0.24 -0.29
S 0.51 0.53 2.46
H 1.75 -0.14 0.59
H -0.41 0.21 -2.44
H -1.32 -1.44 -0.98
H 1.35 1.57 0.47
H 1.15 -0.38 -1.88
H -1.00 0.95 -0.16
H -0.44 1.47 2.42